Conformers, calculated (gas phase, atoms numbered as in the SMILES, hydrogens last, ±0.4 kJ/mol)

CP(C)[C@@H]1[C@H]2NCN[C@@H]2N[C@@H]1/C=C/[C@@H]1CCCCCSC1:

| conformer | shape | relative energy (kJ/mol) |
| --- | --- | --- |
| 1 | C1-P2-C4-C5 -70°; N10-C11-C12-C13 120°; C12-C13-C14-C15 -108° | 0.0 |
| 2 | C1-P2-C4-C5 -71°; N10-C11-C12-C13 114°; C12-C13-C14-C15 10° | 1.4 |
| 3 | C1-P2-C4-C5 31°; N10-C11-C12-C13 129°; C12-C13-C14-C15 -114° | 7.4 |
| 4 | C1-P2-C4-C5 -171°; N10-C11-C12-C13 122°; C12-C13-C14-C15 -106° | 9.7 |
| 5 | C1-P2-C4-C5 -172°; N10-C11-C12-C13 118°; C12-C13-C14-C15 -109° | 14.7 |

CP(C)[C@@H]1[C@@H](CC(=O)c2ncsn2)CSCC[C@H]1OC(F)(F)F:

| conformer | shape | relative energy (kJ/mol) |
| --- | --- | --- |
| 1 | C1-P2-C4-C5 -170°; C4-C5-C6-C7 -68°; C5-C6-C7-O8 -18°; C6-C7-C9-N10 2°; C17-C18-O19-C20 -125° | 0.0 |
| 2 | C1-P2-C4-C5 -169°; C4-C5-C6-C7 -161°; C5-C6-C7-O8 10°; C6-C7-C9-N10 0°; C17-C18-O19-C20 -120° | 0.8 |
| 3 | C1-P2-C4-C5 -176°; C4-C5-C6-C7 -63°; C5-C6-C7-O8 103°; C6-C7-C9-N10 174°; C17-C18-O19-C20 -105° | 4.4 |
| 4 | C1-P2-C4-C5 80°; C4-C5-C6-C7 -84°; C5-C6-C7-O8 -39°; C6-C7-C9-N10 -171°; C17-C18-O19-C20 -99° | 6.9 |
| 5 | C1-P2-C4-C5 -70°; C4-C5-C6-C7 -164°; C5-C6-C7-O8 8°; C6-C7-C9-N10 -6°; C17-C18-O19-C20 -101° | 11.2 |

CP(C)[C@@H]1[C@H](CC(=O)c2ncsn2)CSCC[C@H]1OC(F)(F)F:

| conformer | shape | relative energy (kJ/mol) |
| --- | --- | --- |
| 1 | C1-P2-C4-C5 -54°; C4-C5-C6-C7 70°; C5-C6-C7-O8 66°; C6-C7-C9-N10 180°; C17-C18-O19-C20 -100° | 0.0 |
| 2 | C1-P2-C4-C5 -173°; C4-C5-C6-C7 158°; C5-C6-C7-O8 103°; C6-C7-C9-N10 172°; C17-C18-O19-C20 -130° | 1.8 |
| 3 | C1-P2-C4-C5 -152°; C4-C5-C6-C7 71°; C5-C6-C7-O8 65°; C6-C7-C9-N10 178°; C17-C18-O19-C20 -99° | 2.1 |
| 4 | C1-P2-C4-C5 -172°; C4-C5-C6-C7 158°; C5-C6-C7-O8 -5°; C6-C7-C9-N10 177°; C17-C18-O19-C20 -122° | 3.0 |
| 5 | C1-P2-C4-C5 99°; C4-C5-C6-C7 -72°; C5-C6-C7-O8 -80°; C6-C7-C9-N10 -179°; C17-C18-O19-C20 -119° | 3.8 |

CP(C)[C@@H]1[C@@H](CCO)C[C@@H]2CCCC[C@]21NCc1ncn[nH]1:

| conformer | shape | relative energy (kJ/mol) |
| --- | --- | --- |
| 1 | C1-P2-C4-C5 -65°; C4-C5-C6-C7 -165°; C5-C6-C7-O8 66°; C6-C7-O8-H35 72°; C14-C15-N16-C17 46°; C9 on C10 equatorial; N16 on C15 axial; C4 on C15 equatorial | 0.0 |
| 2 | C1-P2-C4-C5 -68°; C4-C5-C6-C7 -168°; C5-C6-C7-O8 -176°; C6-C7-O8-H35 -62°; C14-C15-N16-C17 -168° | 17.1 |
| 3 | C1-P2-C4-C5 -60°; C4-C5-C6-C7 -166°; C5-C6-C7-O8 65°; C6-C7-O8-H35 72°; C14-C15-N16-C17 45° | 23.9 |
| 4 | C1-P2-C4-C5 7°; C4-C5-C6-C7 63°; C5-C6-C7-O8 -78°; C6-C7-O8-H35 -175°; C14-C15-N16-C17 -21°; C9 on C10 equatorial; N16 on C15 axial; C4 on C15 equatorial | 28.4 |
| 5 | C1-P2-C4-C5 -62°; C4-C5-C6-C7 68°; C5-C6-C7-O8 -71°; C6-C7-O8-H35 -71°; C14-C15-N16-C17 45° | 31.3 |